Calculated geometry (gas phase, Å, at the energy minimum)

18
C7H9NO
H 0.927 1.362 2.234
C 1.445 0.830 0.262
C -0.773 -1.247 -0.083
H -1.057 -2.157 -0.619
H 2.661 0.773 1.982
H 0.255 1.901 -1.141
H -1.460 0.209 -1.494
C -0.510 -0.100 -1.056
H -2.036 -1.723 1.667
C 1.691 0.991 1.562
H -0.576 1.509 0.361
O -2.574 0.032 0.854
H 2.232 0.463 -0.389
H 0.129 -1.498 0.481
N 1.048 -0.949 -2.988
C -1.878 -0.952 0.893
C 0.127 1.130 -0.379
C 0.348 -0.573 -2.147

Structure: C=CC[C@@H](C#N)CC=O

20
C7H11BrO
H 1.190 0.755 2.085
O -1.488 2.756 0.038
C -0.288 0.220 0.589
C 0.267 -1.195 0.393
H 0.127 0.642 -1.492
H 1.268 1.377 -0.403
H -0.233 1.829 2.035
C -0.543 2.441 -0.644
H -1.379 0.187 0.549
H 1.501 -2.110 -1.903
C -0.290 -1.865 -0.822
H -1.364 -2.028 -0.827
Br -0.682 -0.153 3.425
C 0.114 0.807 1.930
C 0.428 -2.254 -1.874
C 0.203 1.143 -0.522
H -0.032 -2.735 -2.725
H -0.178 3.120 -1.436
H 0.018 -1.786 1.276
H 1.359 -1.154 0.326

Structure: C=CC[C@@H](CBr)CC=O

24
C9H14O
C 1.662 -0.793 -0.458
H 2.498 -1.323 -0.007
H 1.427 -1.829 2.036
C -0.769 -0.077 -0.005
C 1.137 2.888 0.777
C -1.586 -2.250 -0.964
O -1.177 -3.144 -1.666
H 0.122 1.500 -1.193
H -2.321 -0.335 -1.474
C 0.013 2.176 0.821
C 0.489 -0.761 0.476
C -1.356 -0.790 -1.231
H 1.724 2.950 -0.131
H -0.708 -0.692 -2.102
H 1.408 -1.293 -1.394
H -2.168 -2.479 -0.052
C -0.544 1.406 -0.333
H -1.502 -0.135 0.806
H -0.316 -1.298 2.351
C 0.536 -1.327 1.684
H -1.507 1.832 -0.632
H 1.991 0.218 -0.703
H 1.499 3.427 1.640
H -0.548 2.129 1.750

Structure: C=CC[C@@H](CC=O)C(=C)C

23
C8H12O3
C -1.743 0.945 -1.354
H -3.348 0.201 -2.499
H -0.369 -1.304 -1.007
C 1.649 -1.642 -0.556
O -0.218 -0.133 2.716
H 1.383 0.919 3.303
H -0.048 -1.483 0.698
H 0.884 0.886 -0.973
H 1.302 2.045 1.120
C 1.223 0.953 1.108
C 0.752 0.546 2.475
H 2.252 0.594 1.008
C -2.880 0.274 -1.528
C 0.383 0.498 -0.082
H -3.375 -0.213 -0.698
O 2.677 -1.055 -0.786
C -1.033 1.090 -0.044
C 0.327 -1.020 -0.215
O 1.568 -2.988 -0.594
H 2.449 -3.304 -0.832
H -1.612 0.619 0.750
H -1.273 1.419 -2.211
H -0.951 2.153 0.200

Structure: C=CC[C@@H](CC=O)CC(=O)O

24
C8H13NO2
H 2.806 0.809 -0.162
C 0.119 -0.408 -3.425
C -0.563 -0.904 -2.393
H 1.445 -0.931 1.049
C -0.468 -0.039 2.570
H 0.351 0.648 -3.484
H -0.812 0.963 -1.402
C -1.114 0.275 1.240
H 0.451 -1.038 -4.238
C 1.056 -0.496 0.121
N 0.243 0.979 3.122
C -0.471 -0.539 0.109
H -2.165 -0.002 1.316
O -0.554 -1.135 3.093
C 1.712 0.847 -0.012
H -0.780 -1.968 -2.365
H -1.048 1.336 1.013
H -0.743 -1.585 0.272
O 1.152 1.918 0.053
H 0.736 0.808 3.979
C -1.051 -0.089 -1.237
H 1.458 -1.123 -0.679
H -2.140 -0.167 -1.174
H 0.382 1.841 2.631

Structure: C=CC[C@@H](CC=O)CC(N)=O